Computed proton affinities (isolated molecules, 298.15 K, ±1.8 kJ/mol)

NC(O)CBr

| ion formed | atom | proton affinity (kJ/mol) |
| --- | --- | --- |
| [NH3+]C(O)CBr | N | 882 |

NC(O)CCO

| ion formed | atom | proton affinity (kJ/mol) |
| --- | --- | --- |
| [NH3+]C(O)CCO | N | 933 |

NCC(O)CCl

| ion formed | atom | proton affinity (kJ/mol) |
| --- | --- | --- |
| [NH3+]CC(O)CCl | N | 924 |

NCC(O)CF

| ion formed | atom | proton affinity (kJ/mol) |
| --- | --- | --- |
| [NH3+]CC(O)CF | N | 929 |